# Bonds broken and formed, computed (isolated molecules, 298.15 K, bond dissociation enthalpies in kJ/mol, from a machine-learned potential, ±2 kJ/mol)

CSC1OC1C=O + hydrogen peroxide, OO → CSC1OC1C(=O)O + water, O
Broken: C-H in CSC1OC1C=O 382.0, O-O in hydrogen peroxide, OO 209.5
Formed: C-O in CSC1OC1C(=O)O 457.2, H-O in water, O 496.4
ΔH = 591.5 - 953.6 = -362.1 kJ/mol